Computed heats of reaction (gas phase, 298.15 K, ±3 kJ/mol)

reaction: type | ΔH (kJ/mol) | ΔG (kJ/mol)
- FC(F)(F)OC1CC=CCC1 + O (water) -> OC1CCC(OC(F)(F)F)CC1: addition of water to the C=C bond | -44 | 5
- FC(F)(F)OC1CC=CCC1 + Cl (hydrogen chloride) -> FC(F)(F)OC1CCCC(Cl)C1: addition of hydrogen chloride to the C=C bond | -65 | -18